## Geometry and vibrations of O=S(=O)(c1ccccc1)c1cccnc1, C11H9NO2S, computed (gas phase, Å, at the energy minimum)

Harmonic vibrations (cm^-1): 22, 42, 47, 149, 171, 201, 244, 309, 319, 336, 396, 407, 432, 466, 486, 577, 607, 621, 628, 700, 716, 724, 754, 778, 819, 862, 949, 958, 986, 997, 1012, 1014, 1016, 1038, 1045, 1052, 1098, 1106, 1128, 1147, 1177, 1195, 1200, 1219, 1263, 1326, 1344, 1354, 1384, 1447, 1481, 1501, 1516, 1618, 1621, 1632, 1636, 3181, 3189, 3193, 3198, 3202, 3205, 3212, 3216, 3216
Zero-point energy: 113.1 kcal/mol
Entropy at 298.15 K (vibrations below 60 cm^-1 counted as 60): 458.9 J/(mol K)
Rotational constants (GHz): 0.936, 0.397, 0.371

24
C11H9NO2S
O -0.266 -2.703 0.142
S -0.527 -1.541 -0.654
O -1.107 -1.638 -1.960
C 0.979 -0.633 -0.795
C 1.975 -0.816 0.159
C 3.147 -0.078 0.057
C 3.312 0.827 -0.986
C 2.312 0.994 -1.940
C 1.135 0.262 -1.849
C -1.556 -0.474 0.302
C -1.539 -0.548 1.689
C -2.365 0.318 2.389
C -3.159 1.207 1.671
N -3.188 1.276 0.337
C -2.394 0.439 -0.332
H 1.831 -1.538 0.950
H 3.932 -0.213 0.788
H 4.226 1.399 -1.061
H 2.451 1.690 -2.755
H 0.352 0.362 -2.586
H -0.911 -1.273 2.187
H -2.401 0.305 3.468
H -3.810 1.896 2.192
H -2.431 0.480 -1.413